Acidities of C=CCC(C)S (calculated, isolated molecules, 298.15 K, from a machine-learned potential, ±1.8 kJ/mol)

| ion formed | atom | deprotonation enthalpy (kJ/mol) |
| --- | --- | --- |
| C=CCC(C)[S-] | S | 1468 |